Effects of one substituent (computed, gas phase, 298.15 K, ±0.5 kcal/mol)

**Bond dissociation enthalpy**

substituent: molecule; product; bond dissociation enthalpy (kcal/mol)
dimethylamino: CCCCCCN(C)C; CCCC[CH]CN(C)C + [H]; 98.5
methyl: CCCCCCC; CC[CH]CCCC + [H]; 98.9
cyclopropyl: CCCCCCC1CC1; CCCC[CH]CC1CC1 + [H]; 99.0
tert-butyl: CCCCCCC(C)(C)C; CCCC[CH]CC(C)(C)C + [H]; 98.4
ethyl: CCCCCCCC; CCC[CH]CCCC + [H]; 98.6
H: hexane (CCCCCC); C[CH]CCCC + [H]; 98.7
methylsulfonyl: CCCCCCS(C)(=O)=O; CCCC[CH]CS(C)(=O)=O + [H]; 98.1
isopropyl: CCCCCCC(C)C; CCCC[CH]CC(C)C + [H]; 98.4
chloro: CCCCCCCl; CCCC[CH]CCl + [H]; 98.1
nitrosooxy: CCCCCCON=O; CCCC[CH]CON=O + [H]; 99.7
amino: CCCCCCN; CCCC[CH]CN + [H]; 99.3
fluoro: CCCCCCF; CCCC[CH]CF + [H]; 99.9

**Proton affinity**

substituent: molecule; product; proton affinity (kcal/mol)
phenyl: O=C(OCBr)C(O)c1ccccc1; OC(C(=[OH+])OCBr)c1ccccc1; 199.4
benzyl: O=C(OCBr)C(O)Cc1ccccc1; OC(Cc1ccccc1)C(=[OH+])OCBr; 199.9
nitro: O=C(OCBr)C(O)[N+](=O)[O-]; O=[N+]([O-])C(O)C(=[OH+])OCBr; 182.9
fluoro: O=C(OCBr)C(O)F; OC(F)C(=[OH+])OCBr; 184.8
mercapto: O=C(OCBr)C(O)S; OC(S)C(=[OH+])OCBr; 191.7
acetoxy: CC(=O)OC(O)C(=O)OCBr; CC(=O)OC(O)C(=[OH+])OCBr; 197.4
methoxy: COC(O)C(=O)OCBr; COC(O)C(=[OH+])OCBr; 194.2
hydroxymethyl: O=C(OCBr)C(O)CO; OCC(O)C(=[OH+])OCBr; 196.4
methyl: CC(O)C(=O)OCBr; CC(O)C(=[OH+])OCBr; 195.8
carboxy: O=C(O)C(O)C(=O)OCBr; O=C(O)C(O)C(=[OH+])OCBr; 193.2
tert-butyl: CC(C)(C)C(O)C(=O)OCBr; CC(C)(C)C(O)C(=[OH+])OCBr; 199.0
dimethylamino: CN(C)C(O)C(=O)OCBr; CN(C)C(O)C(=[OH+])OCBr; 197.9

hydroxymethyl: OCCC(CO)C1CC1; OCCC(C[OH2+])C1CC1; 214.1
hydroxy: OCC(CO)C1CC1; OCC(C[OH2+])C1CC1; 207.4
4-pyridyl: OCC(Cc1ccncc1)C1CC1; [OH2+]CC(Cc1ccncc1)C1CC1; 196.1
isopropenyl: C=C(C)CC(CO)C1CC1; C=C(C)CC(C[OH2+])C1CC1; 200.0
H: CC(CO)C1CC1; CC(C[OH2+])C1CC1; 195.6
difluoromethyl: OCC(CC(F)F)C1CC1; [OH2+]CC(CC(F)F)C1CC1; 194.9